## Tautomers (computed, isolated molecules, 298.15 K, from a machine-learned potential, ±0.7 kcal/mol)

tautomer A: tautomer B, ΔH (A to B) (kcal/mol), ΔG (A to B) (kcal/mol)
- C=C(O)Oc1ccc2cc(SC)oc2c1: CSc1cc2ccc(OC(C)=O)cc2o1, -24.5, -25.4